Isomers of C7H10Si (computed, isolated molecules, 298.15 K, from a machine-learned potential, ±0.8 kJ/mol):

isomer: relative enthalpy (kJ/mol)
- [SiH3][C@H]1[C@H]2C=CC=C[C@@H]12: 6
- [SiH3][C@@H]1[C@H]2C=CC=C[C@@H]12: 0